Reaction enthalpies from bond strengths (computed, gas phase, 298.15 K, bond dissociation enthalpies in kJ/mol, from a machine-learned potential, ±2 kJ/mol)

CCC(CC#N)C(C)=O + O (water) → N#CO + CCC(C)C(C)=O; broken C-C in CCC(CC#N)C(C)=O 504.8, O-H in O (water) 496.4; formed C-O in N#CO 491.9, C-H in CCC(C)C(C)=O 423.5; ΔH 1001.2 - 915.4 = 85.8 kJ/mol

C#CCOO + CCl (chloromethane) → CC#CCOO + Cl (hydrogen chloride); broken C-H in C#CCOO 558.4, C-Cl in CCl (chloromethane) 349.7; formed C-C in CC#CCOO 528.1, H-Cl in Cl (hydrogen chloride) 431.1; ΔH 908.1 - 959.2 = -51.1 kJ/mol

CSCCCC(N)=O + Br (hydrogen bromide) → CSCC(Br)CC(N)=O + [H][H] (hydrogen); broken C-H in CSCCCC(N)=O 412.1, Br-H in Br (hydrogen bromide) 364.7; formed C-Br in CSCC(Br)CC(N)=O 293.5, H-H in [H][H] (hydrogen) 435.4; ΔH 776.8 - 728.9 = 47.9 kJ/mol

C=Cc1csc(CC)n1 + OO (hydrogen peroxide) → O (water) + C=C(O)c1csc(CC)n1; broken H-C in C=Cc1csc(CC)n1 461.6, O-O in OO (hydrogen peroxide) 209.5; formed H-O in O (water) 496.4, C-O in C=C(O)c1csc(CC)n1 466.3; ΔH 671.1 - 962.7 = -291.6 kJ/mol

CCC(C)(C)C(=O)OC + Br (hydrogen bromide) → COC(=O)C(C)(C)CBr + C (methane); broken C-C in CCC(C)(C)C(=O)OC 377.2, Br-H in Br (hydrogen bromide) 364.7; formed C-Br in COC(=O)C(C)(C)CBr 300.5, C-H in C (methane) 438.0; ΔH 741.9 - 738.5 = 3.4 kJ/mol